**Bonds broken and formed (calculated, gas phase, 298.15 K, bond dissociation enthalpies in kcal/mol, ±0.5 kcal/mol)**

O=C(C=CO)CCO + C (methane) → CCC(=O)C=CO + CO (methanol); broken C-C in O=C(C=CO)CCO 82.7, C-H in C (methane) 104.7; formed C-C in CCC(=O)C=CO 84.2, C-H in CO (methanol) 96.0; ΔH 187.4 - 180.2 = 7.2 kcal/mol

O=C(C=CO)CCl + CCl (chloromethane) → COC=CC(=O)CCl + Cl (hydrogen chloride); broken O-H in O=C(C=CO)CCl 94.8, C-Cl in CCl (chloromethane) 83.6; formed O-C in COC=CC(=O)CCl 66.3, H-Cl in Cl (hydrogen chloride) 103.0; ΔH 178.4 - 169.3 = 9.1 kcal/mol

O=C(O)CC(=O)C=CO + [H][H] (hydrogen) → C=CO (vinyl alcohol) + O=CCC(=O)O; broken C-C in O=C(O)CC(=O)C=CO 108.5, H-H in [H][H] (hydrogen) 104.1; formed C-H in C=CO (vinyl alcohol) 113.1, C-H in O=CCC(=O)O 90.2; ΔH 212.6 - 203.3 = 9.3 kcal/mol

C#CCCC(=O)C=[N+]=[N-] + Cl (hydrogen chloride) → [N-]=[N+]=CCl + C#CCCC=O; broken C-C in C#CCCC(=O)C=[N+]=[N-] 88.6, Cl-H in Cl (hydrogen chloride) 103.0; formed C-Cl in [N-]=[N+]=CCl 73.4, C-H in C#CCCC=O 89.6; ΔH 191.6 - 163.0 = 28.6 kcal/mol